**Reaction enthalpies from bond strengths, calculated (gas phase, 298.15 K, bond dissociation enthalpies in kJ/mol, from a machine-learned potential, ±2 kJ/mol)**

CCc1ccc(C)cc1 + N (ammonia) → CCN (ethylamine) + Cc1ccccc1 (toluene)
Broken: C-C in CCc1ccc(C)cc1 427.7, N-H in N (ammonia) 448.6
Formed: C-N in CCN (ethylamine) 356.1, C-H in Cc1ccccc1 (toluene) 472.4
ΔH = 876.3 - 828.5 = 47.8 kJ/mol